Electron affinities of radicals (computed, isolated molecules, 298.15 K, from a machine-learned potential, ±0.5 kcal/mol)

| radical | anion | electron affinity (kcal/mol) |
| --- | --- | --- |
| O=C([CH]CO)CC1CO1 | O=C([CH-]CO)CC1CO1 | 54.8 |
| [O]CCC(=O)CC1CO1 | O=C(CC[O-])CC1CO1 | 59.8 |
| O=C([CH]C1CO1)CCO | O=C([CH-]C1CO1)CCO | 57.5 |
| O=C([CH]CO)CCO | O=C([CH-]CO)CCO | 59.4 |
| [O]CCC(=O)CCO | O=C(CC[O-])CCO | 68.5 |
| O=C([CH]CO)Cc1ccc(C(F)(F)F)cc1 | O=C([CH-]CO)Cc1ccc(C(F)(F)F)cc1 | 59.7 |
| [O]CCC(=O)Cc1ccc(C(F)(F)F)cc1 | O=C(CC[O-])Cc1ccc(C(F)(F)F)cc1 | 65.5 |
| O=C([CH]c1ccc(C(F)(F)F)cc1)CCO | O=C([CH-]c1ccc(C(F)(F)F)cc1)CCO | 65.6 |
| O=C([CH]Cc1ccccc1)CC(O)CCl | O=C([CH-]Cc1ccccc1)CC(O)CCl | 61.2 |
| O=C([CH]C(O)CCl)CCc1ccccc1 | O=C([CH-]C(O)CCl)CCc1ccccc1 | 60.7 |
| [O]C(CCl)CC(=O)CCc1ccccc1 | O=C(CCc1ccccc1)CC([O-])CCl | 66.3 |
| O=C([CH]Cl)CCO | O=C([CH-]Cl)CCO | 55.3 |
| O=C([CH]CO)CCl | O=C([CH-]CO)CCl | 58.0 |
| [O]CCC(=O)CCl | O=C(CCl)CC[O-] | 61.7 |
| O=C([CH]F)CC(O)C1CO1 | O=C([CH-]F)CC(O)C1CO1 | 54.8 |
| O=C([CH]C(O)C1CO1)CF | O=C([CH-]C(O)C1CO1)CF | 60.9 |
| [O]C(CC(=O)CF)C1CO1 | O=C(CF)CC([O-])C1CO1 | 67.6 |